**Enthalpies of isomers of C14H27NO3S, calculated (gas phase, 298.15 K, ±0.3 kcal/mol)**

| isomer | enthalpy above the lowest of these (kcal/mol) |
| --- | --- |
| N[C@H]1CCC[C@@H]1S(=O)(=O)[C@H]1CCC[C@@H](CCO)CC1 | 0.0 |
| N[C@H]1CCC[C@@H]1S(=O)(=O)[C@H]1CCC[C@H](CCO)CC1 | 0.1 |
| N[C@H]1CCC[C@H]1S(=O)(=O)[C@H]1CCC[C@@H](CCO)CC1 | 2.9 |
| N[C@H]1CCC[C@H]1S(=O)(=O)[C@@H]1CCC[C@@H](CCO)CC1 | 3.4 |